**Bond strengths, calculated (gas phase, 298.15 K, from a machine-learned potential, ±0.02 eV)**

**NNC12CCOCC1CCN2**

| bond | radicals formed | bond dissociation enthalpy (eV) |
| --- | --- | --- |
| C-N | [NH]N + C1CC2COCC[C]2N1 | 2.803 |
| N-N | amino radical ([NH2]) + [NH]C12CCOCC1CCN2 | 2.817 |
| N-H | N[N]C12CCOCC1CCN2 + hydrogen atom ([H]) | 3.386 |
| N-H | [NH]NC12CCOCC1CCN2 + hydrogen atom ([H]) | 3.538 |
| C-H | NNC12CCOCC1C[CH]N2 + hydrogen atom ([H]) | 3.902 |
| N-H | NNC12CCOCC1CC[N]2 + hydrogen atom ([H]) | 3.996 |
| C-H | NNC12CCO[CH]C1CCN2 + hydrogen atom ([H]) | 4.123 |
| C-H | NNC12CCOC[C]1CCN2 + hydrogen atom ([H]) | 4.167 |
| C-H | NNC12CCOCC1[CH]CN2 + hydrogen atom ([H]) | 4.191 |
| C-H | NNC12C[CH]OCC1CCN2 + hydrogen atom ([H]) | 4.222 |
| C-H | NNC12[CH]COCC1CCN2 + hydrogen atom ([H]) | 4.317 |

**CC(=O)C1CCN([N+](=O)[O-])C1**

| bond | radicals formed | bond dissociation enthalpy (eV) |
| --- | --- | --- |
| N-N | CC(=O)C1CC[N]C1 + O=[N+][O-] | 1.999 |
| C-C | acetyl radical (C[C]=O) + O=[N+]([O-])N1C[CH]CC1 | 3.481 |
| C-C | methyl radical ([CH3]) + O=[C]C1CCN([N+](=O)[O-])C1 | 3.690 |
| C-H | CC(=O)[C]1CCN([N+](=O)[O-])C1 + hydrogen atom ([H]) | 3.844 |
| C-H | CC(=O)C1[CH]N([N+](=O)[O-])CC1 + hydrogen atom ([H]) | 3.983 |
| C-H | CC(=O)C1C[CH]N([N+](=O)[O-])C1 + hydrogen atom ([H]) | 3.992 |
| C-H | [CH2]C(=O)C1CCN([N+](=O)[O-])C1 + hydrogen atom ([H]) | 4.159 |
| C-H | CC(=O)C1[CH]CN([N+](=O)[O-])C1 + hydrogen atom ([H]) | 4.275 |

**C=CCCC(C)S(C)(=O)=O**

| bond | radicals formed | bond dissociation enthalpy (eV) |
| --- | --- | --- |
| C-S | C=CCCC(C)[S](=O)=O + methyl radical ([CH3]) | 3.057 |
| C-S | C=CCC[CH]C + C[S](=O)=O | 3.105 |
| C-C | allyl radical ([CH2]C=C) + [CH2]C(C)S(C)(=O)=O | 3.213 |
| C-H | C=C[CH]CC(C)S(C)(=O)=O + hydrogen atom ([H]) | 3.695 |
| C-C | C=CCC[CH]S(C)(=O)=O + methyl radical ([CH3]) | 3.907 |
| C-C | [CH2]CC=C + C[CH]S(C)(=O)=O | 3.907 |
| C-H | C=CCC[C](C)S(C)(=O)=O + hydrogen atom ([H]) | 4.216 |
| C-H | C=CC[CH]C(C)S(C)(=O)=O + hydrogen atom ([H]) | 4.222 |
| C-C | vinyl radical ([CH]=C) + [CH2]CC(C)S(C)(=O)=O | 4.375 |
| C-H | [CH2]C(CCC=C)S(C)(=O)=O + hydrogen atom ([H]) | 4.417 |
| C-H | [CH2]S(=O)(=O)C(C)CCC=C + hydrogen atom ([H]) | 4.517 |
| C-H | C=[C]CCC(C)S(C)(=O)=O + hydrogen atom ([H]) | 4.686 |
| C-H | [CH]=CCCC(C)S(C)(=O)=O + hydrogen atom ([H]) | 4.818 |

**CSc1cccc(C(=O)NCNC(C)=O)c1**

| bond | radicals formed | bond dissociation enthalpy (eV) |
| --- | --- | --- |
| C-S | methyl radical ([CH3]) + CC(=O)NCNC(=O)c1cccc([S])c1 | 2.960 |
| C-S | C[S] + CC(=O)NCNC(=O)c1c[c]ccc1 | 3.773 |
| C-C | CSc1cccc(C(=O)NCN[C]=O)c1 + methyl radical ([CH3]) | 3.883 |
| C-H | CSc1cccc(C(=O)N[CH]NC(C)=O)c1 + hydrogen atom ([H]) | 3.975 |
| C-N | CSc1cccc(C([NH])=O)c1 + [CH2]NC(C)=O | 4.028 |
| C-N | [CH2]NC(=O)c1cccc(SC)c1 + CC([NH])=O | 4.051 |
| C-H | [CH2]Sc1cccc(C(=O)NCNC(C)=O)c1 + hydrogen atom ([H]) | 4.101 |
| C-H | [CH2]C(=O)NCNC(=O)c1cccc(SC)c1 + hydrogen atom ([H]) | 4.262 |
| C-N | CSc1cccc(C(=O)NC[NH])c1 + acetyl radical (C[C]=O) | 4.298 |
| C-N | CSc1cccc([C]=O)c1 + CC(=O)NC[NH] | 4.306 |
| C-C | CSc1c[c]ccc1 + CC(=O)NCN[C]=O | 4.456 |
| N-H | CSc1cccc(C(=O)[N]CNC(C)=O)c1 + hydrogen atom ([H]) | 4.744 |
| N-H | CSc1cccc(C(=O)NC[N]C(C)=O)c1 + hydrogen atom ([H]) | 4.771 |
| C-H | CSc1cc[c]c(C(=O)NCNC(C)=O)c1 + hydrogen atom ([H]) | 4.860 |
| C-H | CSc1c[c]cc(C(=O)NCNC(C)=O)c1 + hydrogen atom ([H]) | 4.896 |
| C-H | CSc1[c]ccc(C(=O)NCNC(C)=O)c1 + hydrogen atom ([H]) | 4.921 |
| C-H | CSc1[c]c(C(=O)NCNC(C)=O)ccc1 + hydrogen atom ([H]) | 4.951 |